Proton affinities (calculated, isolated molecules, 298.15 K, from a machine-learned potential, ±2 kJ/mol)

OB(O)c1cc(Br)n[nH]1

| ion formed | atom | proton affinity (kJ/mol) |
| --- | --- | --- |
| OB(O)c1cc(Br)[nH+][nH]1 | N | 894 |
| OB([OH2+])c1cc(Br)n[nH]1 | O | 717 |

OB(O)c1cc(C2CO2)[nH]n1

| ion formed | atom | proton affinity (kJ/mol) |
| --- | --- | --- |
| OB(O)c1cc(C2CO2)[nH][nH+]1 | N | 923 |
| OB([OH2+])c1cc(C2CO2)[nH]n1 | O | 803 |

OB(O)c1cc(O)n[nH]1

| ion formed | atom | proton affinity (kJ/mol) |
| --- | --- | --- |
| OB(O)c1cc(O)[nH+][nH]1 | N | 909 |
| OB(O)c1cc([OH2+])n[nH]1 | O | 740 |
| OB([OH2+])c1cc(O)n[nH]1 | O | 732 |

OB(O)c1cc[nH]n1

| ion formed | atom | proton affinity (kJ/mol) |
| --- | --- | --- |
| OB(O)c1cc[nH][nH+]1 | N | 911 |
| OB([OH2+])c1cc[nH]n1 | O | 799 |

OB(O)c1ccn[nH]1

| ion formed | atom | proton affinity (kJ/mol) |
| --- | --- | --- |
| OB(O)c1cc[nH+][nH]1 | N | 911 |
| OB([OH2+])c1ccn[nH]1 | O | 731 |

OCCc1cc(S)[nH]n1

| ion formed | atom | proton affinity (kJ/mol) |
| --- | --- | --- |
| OCCc1cc(S)[nH][nH+]1 | N | 935 |
| OCCc1cc([SH2+])[nH]n1 | S | 751 |